# Reaction enthalpies from bond strengths, calculated (isolated molecules, 298.15 K, bond dissociation enthalpies in kJ/mol, machine-learned potential, ±2 kJ/mol)

CN(CF)C(=O)CC#N + Br → N#CCBr + CN(C=O)CF
Broken: C-C in CN(CF)C(=O)CC#N 321, Br-H in Br 365
Formed: C-Br in N#CCBr 243, C-H in CN(C=O)CF 396
ΔH = 686 - 639 = 47 kJ/mol